Calculated vibrations (gas phase, harmonic)

CC(C)(C)[C@@H]1C[C@H](Nc2cn[nH]n2)C[C@H](NNC(N)=O)S1, C12H23N7OS

Harmonic vibrations (cm^-1): 24, 32, 35, 44, 56, 67, 81, 101, 135, 142, 167, 190, 214, 244, 254, 262, 270, 274, 304, 313, 332, 338, 360, 382, 404, 410, 424, 440, 457, 476, 518, 524, 551, 554, 565, 609, 616, 646, 697, 699, 726, 755, 776, 786, 807, 826, 884, 908, 919, 948, 952, 957, 962, 964, 984, 1001, 1027, 1037, 1039, 1062, 1092, 1116, 1126, 1134, 1152, 1167, 1172, 1191, 1195, 1204, 1232, 1260, 1267, 1277, 1288, 1303, 1309, 1325, 1350, 1371, 1377, 1394, 1402, 1406, 1408, 1425, 1428, 1434, 1452, 1475, 1477, 1486, 1488, 1491, 1494, 1511, 1516, 1526, 1531, 1556, 1600, 1603, 1784, 3004, 3028, 3030, 3031, 3032, 3036, 3051, 3054, 3095, 3099, 3100, 3105, 3109, 3116, 3120, 3121, 3275, 3515, 3536, 3570, 3611, 3699, 3750
Zero-point energy: 983 kJ/mol
Entropy at 298.15 K (vibrations below 60 cm^-1 counted as 60): 642.5 J/(mol K)
Rotational constants (GHz): 0.305, 0.200, 0.137

CC(C)(C)[C@@H]1C[C@@H](Nc2ncccn2)[C@@H]2CC[C@@H]21, C15H23N3

Harmonic vibrations (cm^-1): 19, 32, 40, 64, 104, 118, 166, 172, 228, 243, 247, 272, 293, 295, 308, 325, 346, 382, 392, 405, 424, 451, 527, 532, 550, 600, 633, 651, 687, 742, 776, 793, 796, 818, 846, 874, 894, 909, 929, 948, 949, 958, 968, 980, 985, 997, 1000, 1007, 1017, 1037, 1043, 1056, 1078, 1092, 1099, 1108, 1139, 1154, 1190, 1214, 1225, 1227, 1236, 1246, 1263, 1270, 1274, 1278, 1286, 1304, 1317, 1328, 1344, 1364, 1375, 1387, 1393, 1400, 1402, 1429, 1443, 1480, 1487, 1488, 1492, 1493, 1494, 1508, 1513, 1516, 1526, 1563, 1612, 1640, 2974, 3021, 3025, 3032, 3049, 3057, 3073, 3076, 3079, 3094, 3094, 3097, 3101, 3104, 3108, 3113, 3121, 3126, 3143, 3167, 3170, 3229, 3651
Zero-point energy: 952 kJ/mol
Entropy at 298.15 K (vibrations below 60 cm^-1 counted as 60): 547.1 J/(mol K)
Rotational constants (GHz): 0.729, 0.246, 0.212

CC(C)(C)[C@@H]1C[C@H](O)CN1, C8H17NO

Harmonic vibrations (cm^-1): 61, 87, 181, 220, 229, 260, 280, 298, 324, 349, 380, 404, 431, 452, 469, 528, 605, 730, 779, 838, 879, 889, 925, 950, 952, 960, 986, 1011, 1017, 1042, 1060, 1086, 1102, 1133, 1177, 1211, 1243, 1264, 1283, 1288, 1306, 1321, 1334, 1380, 1385, 1397, 1403, 1425, 1429, 1450, 1481, 1491, 1497, 1498, 1510, 1516, 1517, 1530, 2940, 2965, 3021, 3026, 3034, 3073, 3095, 3099, 3104, 3106, 3108, 3110, 3116, 3119, 3131, 3556, 3779
Zero-point energy: 650 kJ/mol
Entropy at 298.15 K (vibrations below 60 cm^-1 counted as 60): 417.1 J/(mol K)
Rotational constants (GHz): 2.255, 0.933, 0.878

CC(C)(C)[C@@H]1C[C@](OC(F)(F)F)(C(F)(F)F)[C@@H]1B(O)O, C10H15BF6O3

Harmonic vibrations (cm^-1): 26, 40, 47, 77, 86, 99, 124, 141, 160, 189, 197, 201, 216, 238, 248, 268, 273, 294, 306, 329, 342, 366, 387, 409, 448, 454, 460, 498, 513, 539, 554, 566, 603, 609, 626, 639, 662, 683, 692, 760, 770, 841, 848, 916, 947, 953, 963, 970, 1000, 1031, 1040, 1046, 1057, 1063, 1085, 1122, 1135, 1154, 1186, 1200, 1221, 1229, 1241, 1251, 1257, 1268, 1286, 1292, 1295, 1314, 1377, 1387, 1398, 1401, 1408, 1418, 1435, 1474, 1489, 1491, 1499, 1515, 1520, 1531, 3024, 3029, 3039, 3046, 3061, 3091, 3093, 3101, 3104, 3108, 3128, 3155, 3155, 3842, 3893
Zero-point energy: 691 kJ/mol
Entropy at 298.15 K (vibrations below 60 cm^-1 counted as 60): 601.8 J/(mol K)
Rotational constants (GHz): 0.511, 0.251, 0.246

CC(C)(C)[C@@H]1C[C@](OC(F)(F)F)(C(F)(F)F)[C@H]1B(O)O, C10H15BF6O3

Harmonic vibrations (cm^-1): 33, 39, 50, 52, 65, 72, 95, 118, 130, 195, 203, 209, 232, 234, 259, 263, 283, 293, 298, 335, 348, 352, 382, 419, 443, 451, 465, 498, 520, 546, 562, 568, 612, 619, 635, 645, 671, 703, 725, 768, 783, 826, 880, 939, 951, 953, 963, 970, 991, 1025, 1032, 1044, 1055, 1064, 1074, 1112, 1142, 1177, 1202, 1206, 1215, 1230, 1247, 1260, 1262, 1278, 1291, 1299, 1305, 1313, 1373, 1392, 1403, 1408, 1427, 1434, 1444, 1486, 1492, 1496, 1498, 1515, 1517, 1528, 3023, 3026, 3032, 3044, 3082, 3096, 3097, 3100, 3103, 3107, 3111, 3121, 3169, 3844, 3844
Zero-point energy: 692 kJ/mol
Entropy at 298.15 K (vibrations below 60 cm^-1 counted as 60): 612.3 J/(mol K)
Rotational constants (GHz): 0.413, 0.266, 0.256